# Interaction energies of FC(F)(F)CP and CNC(C)=O, C···O (calculated, gas phase, molecules kept rigid in the shapes that they have in contact, zero with the same shapes far apart, machine-learned potential, ±0.4 kJ/mol)

{"distance_angstrom": 2.76, "energy_kj_per_mol": -10.8}
{"distance_angstrom": 2.96, "energy_kj_per_mol": -24.2}
{"distance_angstrom": 3.16, "energy_kj_per_mol": -27.1}
{"distance_angstrom": 3.36, "energy_kj_per_mol": -25.6}
{"distance_angstrom": 3.56, "energy_kj_per_mol": -22.4}
{"distance_angstrom": 3.86, "energy_kj_per_mol": -17.4}
{"distance_angstrom": 4.16, "energy_kj_per_mol": -13.2}
{"distance_angstrom": 4.66, "energy_kj_per_mol": -8.4}
{"distance_angstrom": 5.16, "energy_kj_per_mol": -5.5}
{"distance_angstrom": 6.16, "energy_kj_per_mol": -2.7}
{"distance_angstrom": 7.16, "energy_kj_per_mol": -1.5}
{"distance_angstrom": 9.16, "energy_kj_per_mol": -0.6}